Calculated positions (Å), displacements from the relaxed shape (Å), forces (kcal/mol/Å, ±0.2) and work on the way back, half of force times distance (kcal/mol), distorted molecules. Atoms in the order of the SMILES, hydrogens last

# CC#C[C@H]1C[C@H]1C(F)F

atom x y z dx dy dz Fx Fy Fz work
C1 -3.065 -0.678 0.425 0.050 0.123 -0.023 160.7 -459.6 -110.3 23.0
C2 -1.578 -0.769 0.402 0.087 0.069 0.110 -308.6 53.7 40.1 9.4
C3 -0.512 -1.003 0.165 -0.047 -0.131 -0.005 230.4 -39.8 -30.4 2.7
C4 0.848 -1.041 0.038 -0.120 -0.135 0.016 96.5 107.3 -71.8 13.6
C5 1.579 -0.297 -1.269 -0.022 0.056 -0.038 -33.7 -15.7 74.7 1.5
C6 1.836 0.323 0.048 0.067 -0.054 -0.016 -172.9 32.3 -99.5 5.9
C7 1.116 1.841 0.186 0.060 0.174 -0.065 -170.7 -376.5 -171.8 32.3
F8 0.984 1.832 1.325 0.040 -0.125 -0.249 -43.0 61.6 385.9 52.8
F9 1.757 2.633 -0.299 -0.014 -0.050 0.010 247.2 299.6 -152.8 10.0
H10 -3.425 0.049 0.608 0.020 -0.143 -0.141 -180.1 383.9 110.1 37.0
H11 -3.522 -1.012 -0.598 0.092 0.047 -0.113 26.2 14.7 34.7 0.4
H12 -3.460 -1.593 1.109 -0.026 -0.085 -0.102 18.4 55.6 -27.4 1.2
H13 1.539 -1.700 0.400 0.084 0.061 -0.068 15.4 -55.8 21.4 1.8
H14 0.895 0.177 -1.941 -0.034 0.101 0.018 -2.4 4.8 -4.5 -0.2
H15 2.356 -0.845 -1.626 -0.101 0.022 0.011 40.9 -36.9 -37.2 2.7
H16 2.646 0.257 0.601 -0.086 -0.080 0.048 91.4 -11.7 52.1 2.2
H17 0.127 1.885 -0.280 0.070 0.211 -0.097 -15.8 -17.4 -13.2 1.7

Sum of the work: 197.9 kcal/mol. Energy above the relaxed shape: 179.9 kcal/mol

# N#CCC[C@H](O)c1ccc(N)cc1

atom x y z dx dy dz Fx Fy Fz work
N1 3.764 -2.516 -1.663 0.000 0.000 0.000 1.0 -0.5 0.7 0.0
C2 2.899 -1.955 -2.186 0.000 0.000 0.000 -1.1 0.6 -0.9 0.0
C3 1.795 -1.223 -2.808 0.000 0.000 0.000 -1.5 -1.4 0.0 0.0
C4 1.086 -0.314 -1.801 0.000 0.000 0.000 -91.2 -90.8 -54.6 0.0
C5 0.433 -1.093 -0.672 0.000 0.000 0.000 -1.1 -1.9 -1.8 0.0
O6 -0.481 -1.990 -1.299 0.000 0.000 0.000 -0.6 -0.6 1.2 0.0
C7 -0.247 -0.182 0.314 0.000 0.000 0.000 0.4 0.3 0.5 0.0
C8 -1.464 0.426 0.006 0.000 0.000 0.000 -0.5 -0.3 -1.3 0.0
C9 -2.079 1.287 0.901 0.000 0.000 0.000 -0.7 0.6 0.6 0.0
C10 -1.487 1.570 2.135 0.000 0.000 0.000 0.4 -0.6 -0.4 0.0
N11 -2.135 2.384 3.063 0.000 0.000 0.000 -0.1 0.4 0.5 0.0
C12 -0.270 0.963 2.449 0.000 0.000 0.000 0.2 0.1 0.1 0.0
C13 0.336 0.097 1.547 0.000 0.000 0.000 -1.0 0.4 -0.3 0.0
H14 2.196 -0.640 -3.636 0.000 0.000 0.000 0.1 0.2 -0.1 0.0
H15 1.089 -1.946 -3.212 0.000 0.000 0.000 0.5 -0.2 -0.3 0.0
H16 1.706 0.315 -1.428 -0.085 -0.085 -0.051 95.3 95.9 57.0 9.6
H17 0.313 0.250 -2.324 0.000 0.000 0.000 -1.4 -1.8 -0.8 0.0
H18 1.208 -1.663 -0.145 0.000 0.000 0.000 -0.3 0.2 -0.1 0.0
H19 -0.947 -2.466 -0.608 0.000 0.000 0.000 0.2 0.0 -0.5 0.0
H20 -1.939 0.211 -0.943 0.000 0.000 0.000 0.4 0.2 0.8 0.0
H21 -3.029 1.742 0.650 0.000 0.000 0.000 0.5 -0.3 0.1 0.0
H22 -1.524 2.826 3.729 0.000 0.000 0.000 0.0 -0.1 -0.1 0.0
H23 -2.780 3.043 2.661 0.000 0.000 0.000 0.0 0.1 -0.1 0.0
H24 0.195 1.160 3.406 0.000 0.000 0.000 -0.1 -0.1 -0.2 0.0
H25 1.276 -0.370 1.810 0.000 0.000 0.000 0.6 -0.3 0.2 0.0

Sum of the work: 9.6 kcal/mol. Energy above the relaxed shape: 8.4 kcal/mol

# CC(=O)c1cccc(-c2ccco2)c1

atom x y z dx dy dz Fx Fy Fz work
C1 -1.706 0.006 3.810 -0.033 -0.098 -0.012 16.0 113.6 -18.9 5.7
C2 -0.518 0.197 2.816 -0.005 0.007 -0.047 -95.1 -34.0 65.0 1.4
O3 0.538 0.368 3.267 -0.077 -0.027 0.004 119.8 27.9 47.5 4.9
C4 -0.705 0.045 1.462 0.078 0.026 0.061 -62.5 -30.5 -173.2 8.1
C5 -2.039 -0.203 0.866 0.028 0.007 -0.039 11.4 17.2 94.1 1.6
C6 -2.237 -0.356 -0.492 0.024 0.004 -0.028 -57.4 -3.2 48.5 1.4
C7 -1.210 -0.272 -1.304 -0.025 0.012 0.033 78.8 -4.6 -106.6 2.8
C8 0.128 -0.039 -0.841 0.021 0.018 0.009 -47.2 -14.1 -6.3 0.7
C9 1.209 0.035 -1.733 -0.034 0.016 0.024 100.7 15.4 -23.1 1.9
C10 2.628 0.233 -1.550 0.051 0.016 0.017 -94.2 -17.8 -20.5 2.7
C11 3.169 0.127 -2.832 -0.011 -0.057 0.030 28.5 7.5 -23.8 0.7
C12 2.192 -0.091 -3.745 0.022 -0.059 -0.005 -33.3 8.1 34.0 0.7
O13 0.976 -0.100 -3.041 -0.007 0.035 0.046 6.1 -13.8 -40.0 1.2
C14 0.375 0.042 0.487 0.081 -0.053 -0.036 -29.6 21.5 77.1 3.2
H15 -1.305 0.249 4.802 -0.005 0.012 -0.030 -3.2 -16.6 -5.8 0.0
H16 -2.211 -0.886 3.690 -0.040 -0.025 -0.047 -24.9 -39.9 -0.2 -1.0
H17 -2.384 0.935 3.580 0.025 0.059 -0.018 15.0 -43.8 8.7 1.2
H18 -2.942 -0.226 1.612 -0.029 0.046 0.038 40.9 0.0 -38.9 1.3
H19 -3.243 -0.521 -0.841 0.011 0.016 0.011 -1.1 -2.0 -4.3 0.0
H20 -1.326 -0.450 -2.444 0.012 -0.049 -0.043 2.9 11.4 48.9 1.3
H21 3.045 0.369 -0.612 -0.026 -0.001 0.012 23.8 5.8 28.1 0.1
H22 4.188 0.293 -3.144 -0.032 -0.010 -0.039 3.0 -4.3 6.3 0.1
H23 2.158 -0.176 -4.820 0.031 -0.045 -0.012 -3.5 -0.1 6.1 0.1
H24 1.353 0.251 0.892 0.076 -0.020 -0.045 5.0 -3.8 -2.7 -0.3

Sum of the work: 39.9 kcal/mol. Energy above the relaxed shape: 39.7 kcal/mol

# C=C[C@H](CCl)N/C=C/CC

atom x y z dx dy dz Fx Fy Fz work
C1 -0.371 -1.531 2.150 0.001 0.014 -0.014 -21.1 24.8 -3.4 -0.2
C2 -0.657 -1.642 0.863 -0.013 -0.020 0.000 -37.0 30.8 -14.3 0.1
C3 -1.690 -0.690 0.090 -0.125 -0.015 -0.053 153.8 11.5 23.6 10.3
C4 -2.955 -1.316 0.069 -0.042 0.056 0.041 -9.4 -97.8 -107.1 4.7
Cl5 -4.139 -0.392 -0.773 -0.013 -0.044 0.028 -28.7 22.2 -12.6 0.5
N6 -1.021 -0.360 -1.237 0.050 0.010 -0.054 -73.9 -65.8 39.5 3.2
C7 0.003 0.479 -1.403 0.031 -0.072 -0.091 43.9 19.5 211.5 9.6
C8 0.742 1.004 -0.325 -0.017 -0.029 0.019 -2.0 10.0 -34.7 0.5
C9 1.861 2.051 -0.600 -0.042 0.090 0.016 30.8 -94.3 17.4 4.8
C10 3.333 1.386 -0.248 0.083 0.033 -0.019 -82.3 -9.5 12.1 3.7
H11 -0.767 -0.708 2.742 0.003 0.033 -0.030 -0.3 -5.4 -0.4 0.1
H12 0.233 -2.240 2.629 -0.026 0.032 -0.024 20.5 -16.6 13.7 0.7
H13 -0.196 -2.398 0.277 0.034 0.021 0.022 3.0 -14.5 -13.3 0.2
H14 -1.763 0.174 0.718 -0.072 -0.061 -0.027 3.1 25.6 6.1 1.0
H15 -3.287 -1.610 0.987 0.018 -0.019 -0.028 -19.3 -8.2 57.9 0.9
H16 -2.845 -2.321 -0.560 -0.019 -0.033 -0.010 -7.2 42.1 29.1 0.8
H17 -1.790 -0.146 -1.793 0.034 0.024 0.031 -26.2 7.9 -42.2 1.0
H18 0.180 0.858 -2.269 0.038 0.005 0.070 20.9 43.6 -129.0 4.0
H19 0.578 0.736 0.742 -0.035 0.014 0.058 -0.5 0.3 -25.1 0.7
H20 1.737 2.947 -0.063 -0.024 0.056 -0.002 -4.5 24.5 15.1 -0.7
H21 1.897 2.202 -1.634 -0.012 -0.026 0.041 -4.4 16.6 -36.3 0.9
H22 3.203 1.060 0.797 -0.051 -0.006 -0.026 16.0 8.1 -5.2 0.4
H23 3.460 0.454 -0.818 0.010 -0.005 -0.001 1.7 13.4 -2.5 0.0
H24 4.082 2.112 -0.409 0.018 0.052 -0.022 23.4 11.2 0.4 -0.5

Sum of the work: 46.7 kcal/mol. Energy above the relaxed shape: 46.9 kcal/mol